## Calculated proton affinities (isolated molecules, 298.15 K, ±0.02 eV)

### CC(=O)CC(CCC#N)C(=O)O

ion formed,atom,proton affinity (eV)
CC(=[OH+])CC(CCC#N)C(=O)O,O,9.065
CC(=O)CC(CCC#[NH+])C(=O)O,N,8.368

### CC(=O)CCC(C(=O)O)N(C)C

ion formed,atom,proton affinity (eV)
CC(=O)CCC(C(=O)O)[NH+](C)C,N,10.256

### CC(=O)CCC(C(=O)O)c1ccc(C#N)cc1

ion formed,atom,proton affinity (eV)
CC(=[OH+])CCC(C(=O)O)c1ccc(C#N)cc1,O,9.098
CC(=O)CCC(C(O)=[OH+])c1ccc(C#N)cc1,O,8.992
CC(=O)CCC(C(=O)O)c1ccc(C#[NH+])cc1,N,8.587

### CC(=O)CCC(CN)C(=O)O

ion formed,atom,proton affinity (eV)
CC(=O)CCC(C[NH3+])C(=O)O,N,10.170

### CC(=O)NC(C)C(=O)O

ion formed,atom,proton affinity (eV)
CC(=[OH+])NC(C)C(=O)O,O,9.295

### CC(=O)NCC(C#N)C(=O)O

ion formed,atom,proton affinity (eV)
CC(=[OH+])NCC(C#N)C(=O)O,O,9.180
CC(=O)NCC(C#[NH+])C(=O)O,N,8.186